Reaction thermochemistry (calculated, gas phase, 298.15 K, from a machine-learned potential, ±0.5 kcal/mol):

reaction	type	reaction enthalpy (kcal/mol)	ΔG (kcal/mol)
O=C(CF)OO + methane, C ⇌ peracetic acid, CC(=O)OO + fluoromethane, CF	exchange of groups with methane	-2.1	-3.6
O=C(CF)OO + dimethyl sulfide, CSC ⇌ O=C(O)CF + dimethyl sulfoxide, CS(C)=O	oxidation of dimethyl sulfide by the hydroperoxide	-49.4	-49.2
O=C(CF)OO + hydrogen, [H][H] ⇌ O=C(O)CF + water, O	reduction of the hydroperoxide with hydrogen	-79.9	-82.3
O=C(CF)OO + methane, C ⇌ CCF + performic acid, O=COO	exchange of groups with methane	2.6	1.0